# Enthalpies of homolysis of CC(=O)OC(C=O)CP(C)C, computed (isolated molecules, 298.15 K, ±0.02 eV)

bond: radicals formed | enthalpy of homolysis (eV)
C-C: [CH3] (methyl radical) + CP(C)CC(C=O)O[C]=O | 4.147
C-O: C[C]=O (acetyl radical) + CP(C)CC([O])C=O | 4.301
C-O: CC([O])=O + CP(C)C[CH]C=O | 3.299
C-C: CC(=O)O[CH]CP(C)C + [CH]=O (formyl radical) | 3.441
C-C: CC(=O)O[CH]C=O + [CH2]P(C)C | 3.240
C-P: [CH2]C(C=O)OC(C)=O + C[P]C | 3.196
C-P: C[P]CC(C=O)OC(C)=O + [CH3] (methyl radical) | 3.255
C-H: [CH2]C(=O)OC(C=O)CP(C)C + [H] (hydrogen atom) | 4.301
C-H: CC(=O)O[C](C=O)CP(C)C + [H] (hydrogen atom) | 3.706
C-H: CC(=O)OC([C]=O)CP(C)C + [H] (hydrogen atom) | 3.888
C-H: CC(=O)OC([CH]P(C)C)C=O + [H] (hydrogen atom) | 4.151
C-H: [CH2]P(C)CC(C=O)OC(C)=O + [H] (hydrogen atom) | 4.228